**Computed proton affinities (isolated molecules, 298.15 K, ±2 kJ/mol)**

NC(=O)c1[nH]c(O)nc1B(O)O

ion formed: atom | proton affinity (kJ/mol)
- NC(=O)c1[nH]c(O)[nH+]c1B(O)O: N | 904
- NC(=[OH+])c1[nH]c(O)nc1B(O)O: O | 892
- NC(=O)c1[nH]c([OH2+])nc1B(O)O: O | 676

NC(=O)c1[nH]ccc1COC(=O)c1cc2cccnc2o1

- NC(=[OH+])c1[nH]ccc1COC(=O)c1cc2cccnc2o1: O | 936
- NC(=O)c1[nH]ccc1COC(=O)c1cc2ccc[nH+]c2o1: N | 928

NC(=O)c1[nH]cnc1C(=O)O

- NC(=O)c1[nH]c[nH+]c1C(=O)O: N | 899
- NC(=[OH+])c1[nH]cnc1C(=O)O: O | 869
- NC(=O)c1[nH]cnc1C(O)=[OH+]: O | 869